Proton affinities, computed (isolated molecules, 298.15 K, ±3 kJ/mol)

**O=[N+]([O-])C1CCCC(Cc2ccccc2)N1**

| ion formed | atom | proton affinity (kJ/mol) |
| --- | --- | --- |
| O=[N+]([O-])C1CCCC(Cc2ccccc2)[NH2+]1 | N | 923.6 |

**CCOC(=O)C(O)Cc1ccccc1**

| ion formed | atom | proton affinity (kJ/mol) |
| --- | --- | --- |
| CCOC(=[OH+])C(O)Cc1ccccc1 | O | 865.2 |
| CCOC(=O)C([OH2+])Cc1ccccc1 | O | 841.9 |
| CC[OH+]C(=O)C(O)Cc1ccccc1 | O | 790.0 |